Computed heats of reaction (isolated molecules, 298.15 K, ±0.4 to 0.9 kcal/mol):

reaction: heat of reaction (kcal/mol) | Gibbs energy of reaction (kcal/mol)
- CC(=O)NCNC(=O)NCF + ClCl = O=C(CCl)NCNC(=O)NCF + Cl: -26.1 | -24.7
- CC(=O)NCNC(=O)NCF + O = CC(=O)O + NCNC(=O)NCF: 7.4 | 6.2
- OCCC=CCBr + N = NCC=CCCO + Br: 5.4 | 7.1
- OCCC=CCBr + C = CC=CCBr + CCO: 3.4 | 1.0
- C#Cc1ncc(Cl)cn1 + O[N+](=O)[O-] = C#Cc1ncc(Cl)c([N+](=O)[O-])n1 + O: -21.2 | -20.6
- C#Cc1ncc(Cl)cn1 + [H][H] = C=Cc1ncc(Cl)cn1: -46.9 | -38.3
- CC(C)(N)O + C = CC + CC(N)O: 7.3 | 6.1
- CC(C)(N)O + ClCl = CC(N)(O)CCl + Cl: -29.9 | -29.1
- CC(=O)Nc1cc(N(C)C)ccn1 + ClCl = CC(=O)Nc1cc(N(C)C)c(Cl)cn1 + Cl: -24.9 | -23.6
- CC(=O)Nc1cc(N(C)C)ccn1 + O[N+](=O)[O-] = CC(=O)Nc1cc(N(C)C)cc([N+](=O)[O-])n1 + O: -30.5 | -29.4
- FC(F)c1ccon1 + ClCl = FC(F)(Cl)c1ccon1 + Cl: -26.4 | -25.4
- FC(F)c1ccon1 + ClCl = FC(F)c1cc(Cl)on1 + Cl: -25.3 | -24.9